C60 fullerenes with a closed shell (from a machine-learned potential, ±0.17 eV), computed

| cage | pairs of pentagons that share an edge | roundness (shortest over longest axis) | energy above the lowest C60 cage with a closed shell (eV) |
| --- | --- | --- | --- |
| C60 no. 1169 | 7 | 0.67 | 7.13 |
| C60 no. 1553 | 5 | 0.77 | 5.17 |
| C60 no. 573 | 8 | 0.70 | 7.54 |
| C60 no. 29 | 11 | 0.56 | 10.24 |
| C60 no. 1763 | 6 | 0.89 | 5.67 |
| C60 no. 1494 | 7 | 0.78 | 6.21 |
| C60 no. 984 | 8 | 0.70 | 8.38 |
| C60 no. 196 | 9 | 0.68 | 8.32 |
| C60 no. 1511 | 6 | 0.78 | 5.80 |
| C60 no. 956 | 8 | 0.73 | 7.96 |
| C60 no. 731 | 9 | 0.66 | 9.36 |
| C60 no. 1144 | 6 | 0.72 | 5.76 |

---

Isomers of C60 with a closed shell (machine-learned potential, ±0.17 eV)

cage	pairs of pentagons that share an edge	roundness (shortest over longest axis)	energy above the lowest C60 cage with a closed shell (eV)
C60 no. 1614	5	0.81	4.19
C60 no. 894	5	0.75	4.34
C60 no. 1760	6	0.84	5.35
C60 no. 1293	6	0.77	5.52
C60 no. 1117	6	0.69	6.08
C60 no. 1017	7	0.81	6.32
C60 no. 1716	7	0.87	6.40
C60 no. 775	7	0.71	6.65
C60 no. 759	7	0.72	6.76
C60 no. 1167	7	0.71	7.13
C60 no. 1331	7	0.73	7.47
C60 no. 1121	7	0.66	7.49
C60 no. 618	8	0.70	7.64
C60 no. 1223	7	0.66	7.75
C60 no. 1128	8	0.64	7.84
C60 no. 834	8	0.76	7.85
C60 no. 958	9	0.79	7.95
C60 no. 1253	8	0.68	8.11
C60 no. 1414	8	0.68	8.30
C60 no. 529	8	0.66	8.31
C60 no. 672	8	0.67	8.69
C60 no. 398	10	0.62	9.08
C60 no. 222	10	0.62	9.41
C60 no. 614	9	0.61	9.48
C60 no. 149	10	0.62	9.64
C60 no. 1248	9	0.65	10.00
C60 no. 47	11	0.56	10.81
C60 no. 84	11	0.58	10.83
C60 no. 21	12	0.54	11.80
C60 no. 15	13	0.53	12.41